# Enthalpies of isomers, computed (isolated molecules, 298.15 K, ±0.03 eV)

## C12H19N5O

| isomer | ΔH relative to the lowest isomer listed (eV) |
| --- | --- |
| O=C(N[C@H]1CN[C@@H]2NCCC[C@H]2C1)n1cccn1 | 0.000 |
| O=C(Nc1cnn[nH]1)[C@H]1CC[C@@H]2CCNC[C@H]2C1 | 0.349 |
| C(=N\c1ncc[nH]1)/N1COCC[C@H]2CCNC[C@@H]21 | 0.825 |
| CC(=O)[C@]1(C)CCCC[C@@H](/N=N/c2cnn[nH]2)C1 | 2.332 |
| CC[C@H](CO[C@H]1CN[C@@H]2C[C@@H]21)Nc1cnncn1 | 2.570 |

## C6H13NO5S2

| isomer | ΔH relative to the lowest isomer listed (eV) |
| --- | --- |
| CS(=O)(=O)CCC(=O)NCS(C)(=O)=O | 0.000 |
| CN(CS(C)(=O)=O)C(=O)CS(C)(=O)=O | 0.434 |
| CS(=O)(=O)[C@H]1CN(S(C)(=O)=O)CCO1 | 1.158 |